## Vibrations, computed (isolated molecules, harmonic)

### N#C[C@H](CN)CCl, C4H7ClN2

Vibrational wavenumbers, cm⁻¹: 77, 118, 145, 211, 253, 260, 344, 421, 523, 635, 784, 800, 840, 931, 953, 1015, 1082, 1135, 1196, 1204, 1285, 1326, 1356, 1377, 1424, 1482, 1514, 1666, 2289, 3018, 3075, 3109, 3113, 3179, 3516, 3610
Zero-point energy: 295 kJ/mol
Entropy at 298.15 K (vibrations below 60 cm^-1 counted as 60): 369.9 J/(mol K)
Rotational constants (GHz): 3.379, 1.349, 1.073

### OC=C=C[C@H]1CO1, C5H6O2

Vibrational wavenumbers, cm⁻¹: 63, 98, 186, 234, 341, 420, 431, 504, 633, 808, 846, 854, 905, 947, 1010, 1097, 1146, 1161, 1178, 1202, 1271, 1277, 1319, 1420, 1500, 1533, 2027, 3111, 3134, 3159, 3207, 3212, 3822
Zero-point energy: 264 kJ/mol
Entropy at 298.15 K (vibrations below 60 cm^-1 counted as 60): 354.1 J/(mol K)
Rotational constants (GHz): 11.231, 1.048, 1.010

### O=C(/C=C\O)C[N+](=O)[O-], C4H5NO4

Vibrational wavenumbers, cm⁻¹: 20, 45, 110, 137, 256, 367, 394, 462, 478, 618, 634, 741, 773, 799, 905, 930, 972, 999, 1035, 1138, 1218, 1219, 1298, 1331, 1402, 1413, 1449, 1505, 1613, 1632, 1694, 3114, 3188, 3195, 3242, 3312
Zero-point energy: 261 kJ/mol
Entropy at 298.15 K (vibrations below 60 cm^-1 counted as 60): 385.9 J/(mol K)
Rotational constants (GHz): 3.598, 0.948, 0.850

### C=C(C)CC(=O)COC, C7H12O2

Vibrational wavenumbers, cm⁻¹: 33, 58, 78, 99, 148, 184, 197, 235, 321, 398, 417, 438, 502, 525, 620, 715, 810, 844, 919, 950, 988, 1015, 1027, 1048, 1078, 1143, 1175, 1188, 1238, 1253, 1261, 1313, 1322, 1396, 1418, 1450, 1474, 1476, 1488, 1495, 1501, 1502, 1518, 1701, 1770, 2981, 3000, 3032, 3046, 3060, 3072, 3093, 3130, 3144, 3145, 3146, 3237
Zero-point energy: 471 kJ/mol
Entropy at 298.15 K (vibrations below 60 cm^-1 counted as 60): 429.3 J/(mol K)
Rotational constants (GHz): 2.225, 1.152, 0.850

### O=C(NC[N+](=O)[O-])OCBr, C3H5BrN2O4

Vibrational wavenumbers, cm⁻¹: 33, 38, 50, 72, 91, 244, 290, 342, 354, 437, 526, 567, 598, 650, 700, 711, 789, 890, 897, 977, 1075, 1111, 1224, 1251, 1295, 1309, 1341, 1364, 1410, 1469, 1478, 1558, 1637, 1832, 3129, 3136, 3201, 3225, 3648
Zero-point energy: 269 kJ/mol
Entropy at 298.15 K (vibrations below 60 cm^-1 counted as 60): 435.9 J/(mol K)
Rotational constants (GHz): 3.712, 0.317, 0.312

### CS[C@H]1[C@H](C)[C@H]2NC[C@H]3CCCCC[C@@]32CC[C@]1(NN)C(N)=O, C17H32N4OS

Vibrational wavenumbers, cm⁻¹: 42, 49, 50, 83, 99, 107, 124, 139, 155, 170, 182, 192, 206, 210, 217, 248, 250, 265, 278, 287, 300, 304, 322, 333, 349, 362, 374, 386, 411, 432, 438, 464, 474, 494, 510, 526, 547, 569, 595, 629, 634, 642, 720, 736, 738, 752, 766, 773, 797, 827, 838, 862, 888, 894, 905, 915, 940, 944, 949, 969, 980, 985, 997, 1001, 1025, 1033, 1058, 1076, 1084, 1094, 1101, 1108, 1115, 1120, 1129, 1135, 1138, 1146, 1164, 1176, 1183, 1188, 1220, 1238, 1243, 1258, 1273, 1279, 1291, 1293, 1313, 1317, 1328, 1334, 1345, 1348, 1351, 1359, 1367, 1369, 1377, 1384, 1387, 1391, 1393, 1400, 1402, 1405, 1406, 1416, 1460, 1471, 1476, 1485, 1489, 1490, 1493, 1498, 1500, 1507, 1513, 1516, 1517, 1520, 1628, 1702, 1744, 2989, 2996, 3011, 3013, 3018, 3021, 3021, 3022, 3028, 3033, 3040, 3054, 3056, 3061, 3064, 3064, 3068, 3075, 3091, 3094, 3100, 3112, 3115, 3132, 3141, 3152, 3450, 3523, 3542, 3544, 3584, 3715
Zero-point energy: 1299 kJ/mol
Entropy at 298.15 K (vibrations below 60 cm^-1 counted as 60): 651.2 J/(mol K)
Rotational constants (GHz): 0.393, 0.183, 0.162